## Calculated acidities (gas phase, 298.15 K, machine-learned potential, ±0.5 kcal/mol)

### O=CC1CCCCCC(OC(F)(F)F)C1

| ion formed | atom | deprotonation enthalpy (kcal/mol) |
| --- | --- | --- |
| O=C[C-]1CCCCCC(OC(F)(F)F)C1 | C | 350.9 |

### O=CC1CCCCOC1

| ion formed | atom | deprotonation enthalpy (kcal/mol) |
| --- | --- | --- |
| O=C[C-]1CCCCOC1 | C | 355.9 |

### O=CC1CCCCS1

| ion formed | atom | deprotonation enthalpy (kcal/mol) |
| --- | --- | --- |
| O=C[C-]1CCCCS1 | C | 353.8 |

### O=CC1CCCS1

| ion formed | atom | deprotonation enthalpy (kcal/mol) |
| --- | --- | --- |
| O=C[C-]1CCCS1 | C | 359.0 |

### O=CC1CCCSCC1

| ion formed | atom | deprotonation enthalpy (kcal/mol) |
| --- | --- | --- |
| O=C[C-]1CCCSCC1 | C | 359.1 |

### O=CC1CCNCNC1

| ion formed | atom | deprotonation enthalpy (kcal/mol) |
| --- | --- | --- |
| O=C[C-]1CCNCNC1 | C | 357.9 |
| O=CC1CCNC[N-]C1 | N | 376.9 |
| O=CC1CC[N-]CNC1 | N | 379.6 |

### O=CC1CCS1

| ion formed | atom | deprotonation enthalpy (kcal/mol) |
| --- | --- | --- |
| O=C[C-]1CCS1 | C | 361.4 |

### O=CC1CNC(F)O1

| ion formed | atom | deprotonation enthalpy (kcal/mol) |
| --- | --- | --- |
| O=CC1C[N-]C(F)O1 | N | 358.4 |
| O=C[C-]1CNC(F)O1 | C | 360.1 |

### O=CC1CNCN1

| ion formed | atom | deprotonation enthalpy (kcal/mol) |
| --- | --- | --- |
| O=C[C-]1CNCN1 | C | 364.2 |
| O=CC1CNC[N-]1 | N | 376.1 |
| O=CC1C[N-]CN1 | N | 377.3 |

### O=CC1CNCO1

| ion formed | atom | deprotonation enthalpy (kcal/mol) |
| --- | --- | --- |
| O=C[C-]1CNCO1 | C | 364.4 |
| O=CC1C[N-]CO1 | N | 371.2 |